Bonds broken and formed (computed, isolated molecules, 298.15 K, bond dissociation enthalpies in kJ/mol, from a machine-learned potential, ±3 kJ/mol)

Oc1cccc(NCC(F)(F)F)c1 + hydrogen peroxide (OO) -> OC(F)(F)F + OCNc1cccc(O)c1
Broken: C-C in Oc1cccc(NCC(F)(F)F)c1 375.7, O-O in hydrogen peroxide (OO) 209.5
Formed: C-O in OC(F)(F)F 479.6, C-O in OCNc1cccc(O)c1 376.2
ΔH = 585.2 - 855.8 = -270.6 kJ/mol